## Conformers of COC(=O)[C@@H]1CCC[C@H](Cl)N1 (computed, isolated molecules, atoms numbered as in the SMILES, hydrogens last, ±0.1 kcal/mol)

conformer: shape | ΔE (kcal/mol)
1: C1-O2-C3-O4 1°; O2-C3-C5-C6 -35°; C3 on C5 equatorial; Cl10 on C9 equatorial | 0.00
2: C1-O2-C3-O4 -1°; O2-C3-C5-C6 -69°; hydrogen bond N11-H···O4 2.18 Å | 0.20
3: C1-O2-C3-O4 -2°; O2-C3-C5-C6 88°; C3 on C5 equatorial; Cl10 on C9 equatorial | 1.43
4: C1-O2-C3-O4 1°; O2-C3-C5-C6 106° | 2.04
5: C1-O2-C3-O4 -1°; O2-C3-C5-C6 58°; C3 on C5 equatorial; Cl10 on C9 equatorial | 2.37